Heats of reaction, calculated (isolated molecules, 298.15 K, ±0.8 kcal/mol)

reaction	type	heat of reaction (kcal/mol)
Cc1ccc2ccc(N)nc2c1 + O[N+](=O)[O-] → Cc1cc([N+](=O)[O-])c2ccc(N)nc2c1 + O	nitration of the aromatic ring with nitric acid	-28.1
Cc1ccc2ccc(N)nc2c1 + O[N+](=O)[O-] → Cc1ccc2cc([N+](=O)[O-])c(N)nc2c1 + O	nitration of the aromatic ring with nitric acid	-30.3
Cc1ccc2ccc(N)nc2c1 + ClCl → Cc1ccc2c(Cl)cc(N)nc2c1 + Cl	chlorination of the aromatic ring	-29.6
Cc1ccc2ccc(N)nc2c1 + ClCl → Nc1ccc2ccc(CCl)cc2n1 + Cl	chlorination of a saturated carbon	-27.2
Cc1ccc2ccc(N)nc2c1 + ClCl → Cc1ccc2ccc(N)nc2c1Cl + Cl	chlorination of the aromatic ring	-28.4
COCNC(=O)NCN(C)C + ClCl → COCNC(=O)NCN(C)CCl + Cl	chlorination of a saturated carbon	-26.1
COCNC(=O)NCN(C)C + ClCl → CN(C)CNC(=O)NCOCCl + Cl	chlorination of a saturated carbon	-32.0
COCNC(=O)NCN(C)C + O → CN(C)CN + COCNC(=O)O	hydrolysis of the C(=O)-N bond	5.4
COCNC(=O)NCN(C)C + O → CN(C)CNC(=O)O + COCN	hydrolysis of the C(=O)-N bond	4.2
CCCC(=O)c1cccc(C)c1 + ClCl → Cc1cccc(C(=O)CC(C)Cl)c1 + Cl	chlorination of a saturated carbon	-31.5
CCCC(=O)c1cccc(C)c1 + C → CCCC + Cc1cccc(C=O)c1	exchange of groups with methane	8.7
CCCC(=O)c1cccc(C)c1 + C#N → CCCC(O)(C#N)c1cccc(C)c1	addition of hydrogen cyanide to the carbonyl group	-8.9
CCCC(=O)c1cccc(C)c1 + O[N+](=O)[O-] → CCCC(=O)c1cc(C)cc([N+](=O)[O-])c1 + O	nitration of the aromatic ring with nitric acid	-30.4
CCCC(=O)c1cccc(C)c1 + O → CCCC(O)(O)c1cccc(C)c1	hydration of the carbonyl group	-3.1
CCCC(=O)c1cccc(C)c1 + ClCl → CCCC(=O)c1cc(C)cc(Cl)c1 + Cl	chlorination of the aromatic ring	-29.3
CCCC(=O)c1cccc(C)c1 + CO → CCCC(O)(OC)c1cccc(C)c1	addition of methanol to the carbonyl group	-7.2
CCCC(=O)c1cccc(C)c1 + ClCl → CCCC(=O)c1ccc(Cl)c(C)c1 + Cl	chlorination of the aromatic ring	-30.3
CCOC(Sc1oc(C(=O)O)nc1C=O)B(O)O + OO → CCOC(B(O)O)S(=O)c1oc(C(=O)O)nc1C=O + O	oxidation of the sulfur atom with hydrogen peroxide	-42.1
CCOC(Sc1oc(C(=O)O)nc1C=O)B(O)O + NO → CCOC(Sc1oc(C(=O)O)nc1C=NO)B(O)O + O	oxime formation	-9.4
CCOC(Sc1oc(C(=O)O)nc1C=O)B(O)O + [H][H] → CCOC(Sc1oc(C(=O)O)nc1CO)B(O)O	hydrogenation of the C=O bond	-19.2
CCOC(Sc1oc(C(=O)O)nc1C=O)B(O)O + C → CC + COC(Sc1oc(C(=O)O)nc1C=O)B(O)O	exchange of groups with methane	11.4
CCOC(Sc1oc(C(=O)O)nc1C=O)B(O)O + CO → CCOC(Sc1oc(C(=O)OC)nc1C=O)B(O)O + O	esterification with methanol	-4.7
CCOC(Sc1oc(C(=O)O)nc1C=O)B(O)O + CN → CCOC(Sc1oc(C(=O)NC)nc1C=O)B(O)O + O	condensation of the acid with methylamine	-12.4
CCOC(Sc1oc(C(=O)O)nc1C=O)B(O)O + CN → CCOC(Sc1oc(C(=O)O)nc1C=NC)B(O)O + O	imine formation with methylamine	-2.3
CCOC(Sc1oc(C(=O)O)nc1C=O)B(O)O + ClCl → CCOC(Cl)(Sc1oc(C(=O)O)nc1C=O)B(O)O + Cl	chlorination of a saturated carbon	-24.2
CC(=O)C(=O)Cc1cccs1 + C#N → CC(O)(C#N)C(=O)Cc1cccs1	addition of hydrogen cyanide to the carbonyl group	-12.6
CC(=O)C(=O)Cc1cccs1 + O[N+](=O)[O-] → CC(=O)C(=O)Cc1cc([N+](=O)[O-])cs1 + O	nitration of the aromatic ring with nitric acid	-28.5
CC(=O)C(=O)Cc1cccs1 + CO → COC(C)(O)C(=O)Cc1cccs1	addition of methanol to the carbonyl group	-11.8
CC(=O)C(=O)Cc1cccs1 + [H][H] → CC(=O)C(O)Cc1cccs1	hydrogenation of the C=O bond	-20.4
CC(=O)C(=O)Cc1cccs1 + NO → CC(=NO)C(=O)Cc1cccs1 + O	oxime formation	-14.7
CC(=O)C(=O)Cc1cccs1 + C → CC(=O)Cc1cccs1 + CC=O	exchange of groups with methane	4.5
CC(=O)C(=O)Cc1cccs1 + NO → CC(=O)C(Cc1cccs1)=NO + O	oxime formation	-15.2
CC(=O)C(=O)Cc1cccs1 + [H][H] → CC(O)C(=O)Cc1cccs1	hydrogenation of the C=O bond	-18.7
CC(O[N+](=O)[O-])c1ccccc1 + ClCl → CC(O[N+](=O)[O-])c1ccc(Cl)cc1 + Cl	chlorination of the aromatic ring	-29.1
CC(O[N+](=O)[O-])c1ccccc1 + O → CC(O)c1ccccc1 + O[N+](=O)[O-]	hydrolysis of the nitrate	5.7
CC(O[N+](=O)[O-])c1ccccc1 + O[N+](=O)[O-] → CC(O[N+](=O)[O-])c1cccc([N+](=O)[O-])c1 + O	nitration of the aromatic ring with nitric acid	-29.7
CC(O[N+](=O)[O-])c1ccccc1 + ClCl → O=[N+]([O-])OC(CCl)c1ccccc1 + Cl	chlorination of a saturated carbon	-26.0
CC(O[N+](=O)[O-])c1ccccc1 + C → CC + O=[N+]([O-])OCc1ccccc1	exchange of groups with methane	6.8
CC(O[N+](=O)[O-])c1ccccc1 + O[N+](=O)[O-] → CC(O[N+](=O)[O-])c1ccccc1[N+](=O)[O-] + O	nitration of the aromatic ring with nitric acid	-27.8
CC(O[N+](=O)[O-])c1ccccc1 + ClCl → CC(O[N+](=O)[O-])c1ccccc1Cl + Cl	chlorination of the aromatic ring	-29.3
CC(O[N+](=O)[O-])c1ccccc1 + C → CCO[N+](=O)[O-] + Cc1ccccc1	exchange of groups with methane	5.0
CC(=O)Nc1ccc2c(O)c[nH]c2c1 + ClCl → CC(=O)Nc1ccc2c(O)c[nH]c2c1Cl + Cl	chlorination of the aromatic ring	-29.5
CC(=O)Nc1ccc2c(O)c[nH]c2c1 + O[N+](=O)[O-] → CC(=O)Nc1cc([N+](=O)[O-])c2c(O)c[nH]c2c1 + O	nitration of the aromatic ring with nitric acid	-33.7
CC(=O)Nc1ccc2c(O)c[nH]c2c1 + ClCl → CC(=O)Nc1cc(Cl)c2c(O)c[nH]c2c1 + Cl	chlorination of the aromatic ring	-30.9
CC(=O)Nc1ccc2c(O)c[nH]c2c1 + O → CC(=O)O + Nc1ccc2c(O)c[nH]c2c1	hydrolysis of the C(=O)-N bond	3.0
CC(=O)Nc1ccc2c(O)c[nH]c2c1 + ClCl → O=C(CCl)Nc1ccc2c(O)c[nH]c2c1 + Cl	chlorination of a saturated carbon	-27.1
CC(=O)Nc1ccc2c(O)c[nH]c2c1 + O[N+](=O)[O-] → CC(=O)Nc1cc2[nH]cc(O)c2cc1[N+](=O)[O-] + O	nitration of the aromatic ring with nitric acid	-31.6
CC(=O)Nc1ccc2c(O)c[nH]c2c1 + C → CC + O=CNc1ccc2c(O)c[nH]c2c1	exchange of groups with methane	8.5
CSCCC(C)[N+](=O)[O-] + ClCl → CSC(Cl)CC(C)[N+](=O)[O-] + Cl	chlorination of a saturated carbon	-29.7
CSCCC(C)[N+](=O)[O-] + OO → CC(CCS(C)=O)[N+](=O)[O-] + O	oxidation of the sulfur atom with hydrogen peroxide	-52.9
CSCCC(C)[N+](=O)[O-] + ClCl → CC(CCSCCl)[N+](=O)[O-] + Cl	chlorination of a saturated carbon	-27.4
CSCCC(C)[N+](=O)[O-] + C → CCCSC + CC[N+](=O)[O-]	exchange of groups with methane	6.4
CSCCC(C)[N+](=O)[O-] + 3 [H][H] → CSCCC(C)N + 2 O	reduction of the nitro group with hydrogen	-102.3
CSCCC(C)[N+](=O)[O-] + C → CC(C)[N+](=O)[O-] + CCSC	exchange of groups with methane	3.0